Vibrations of O=C(Nc1cnsc1)[C@]12CC[C@H]1CCO2, C10H12N2O2S (calculated, gas phase, harmonic)

Vibrational wavenumbers, cm⁻¹: 31, 46, 63, 81, 117, 171, 207, 247, 277, 313, 345, 377, 423, 491, 504, 597, 611, 617, 648, 652, 722, 728, 749, 790, 813, 816, 846, 858, 881, 889, 917, 938, 965, 977, 1002, 1015, 1037, 1057, 1091, 1106, 1156, 1168, 1175, 1206, 1236, 1241, 1248, 1256, 1278, 1279, 1326, 1330, 1344, 1384, 1388, 1428, 1464, 1488, 1494, 1529, 1575, 1601, 1740, 3023, 3062, 3066, 3080, 3116, 3120, 3131, 3134, 3152, 3187, 3282, 3605
Zero-point energy: 564 kJ/mol
Entropy at 298.15 K (vibrations below 60 cm^-1 counted as 60): 477.4 J/(mol K)
Rotational constants (GHz): 1.530, 0.264, 0.241